A distorted molecule: calculated positions (Å) and forces (eV/Å, ±0.009); atoms in the order of the SMILES, hydrogens last

F[C@@H]1C[C@H]1Cc1ccccc1

Energy above the relaxed shape: 7.283 eV

22
positions, forces
F 2.955 1.892 -1.108 -0.815 -1.108 -0.612
C 1.758 1.219 -0.964 -0.541 15.287 8.030
C 0.488 2.130 -0.895 -0.201 -0.057 1.544
C 1.037 1.622 0.490 0.252 1.480 -1.929
C 0.357 0.709 1.496 1.966 2.714 1.284
C -0.217 -0.291 0.791 0.615 -7.840 -2.438
C 0.488 -1.552 0.376 -0.225 5.110 2.253
C -0.274 -2.301 -0.441 6.560 -8.088 1.572
C -1.575 -2.548 -0.573 -4.299 5.763 -1.637
C -2.328 -1.266 -0.482 13.415 -3.137 5.302
C -1.467 -0.261 0.386 -7.040 -0.895 -4.875
H 1.596 0.408 -1.250 -1.209 -12.685 -4.785
H 0.475 3.204 -1.120 1.040 -0.368 0.280
H -0.558 1.848 -1.138 1.098 -0.920 -0.234
H 1.452 2.323 1.219 1.024 0.651 -1.476
H -0.502 1.183 2.054 1.735 0.199 0.086
H 1.269 0.327 2.014 -1.192 0.364 0.747
H 1.535 -1.630 0.828 -1.460 -0.605 -1.419
H 0.354 -3.431 -0.488 -1.458 2.906 -0.653
H -1.877 -3.361 -1.149 -0.792 -1.309 -0.456
H -3.219 -1.148 -0.687 -8.605 1.533 -1.882
H -2.056 0.627 0.251 0.129 1.006 1.297